Electron affinities of radicals (computed, isolated molecules, 298.15 K, ±2 kJ/mol):

radical: anion | electron affinity (kJ/mol)
[CH2]S(=O)(=O)COC(=O)C(N)F: [CH2-]S(=O)(=O)COC(=O)C(N)F | 256.0
CS(=O)(=O)[CH]OC(=O)C(N)F: CS(=O)(=O)[CH-]OC(=O)C(N)F | 234.4
CS(=O)(=O)COC(=O)[C](N)F: CS(=O)(=O)COC(=O)[C-](N)F | 187.5
COC(=O)c1ccc2c(c1)[N]C=C2C#N: COC(=O)c1ccc2c(C#N)c[n-]c2c1 | 343.7
CC(C)C1=C(Cl)C=C[N]1: CC(C)c1[n-]ccc1Cl | 234.4
[NH]CC(=O)c1cccc(O)c1: [NH-]CC(=O)c1cccc(O)c1 | 150.4
N[CH]C(=O)c1cccc(O)c1: N[CH-]C(=O)c1cccc(O)c1 | 137.9
NCC(=O)c1cccc([O])c1: NCC(=O)c1cccc([O-])c1 | 260.1
C=C(Oc1nccc([O])c1Cl)C(=O)O: C=C(Oc1nccc([O-])c1Cl)C(=O)O | 369.0
C=C(Oc1nccc(O)c1Cl)C([O])=O: C=C(Oc1nccc(O)c1Cl)C(=O)[O-] | 373.1
[O]Cc1cccc(C=CCS)c1: [O-]Cc1cccc(C=CCS)c1 | 221.3
OCc1cccc(C=CC[S])c1: OCc1cccc(C=CC[S-])c1 | 245.3
[O]OC=CC=O: O=CC=CO[O-] | 260.1
[C]#COCn1nccc1SCC(=O)NC1CCCCC1: [C-]#COCn1nccc1SCC(=O)NC1CCCCC1 | 347.2
C#COCn1nccc1S[CH]C(=O)NC1CCCCC1: C#COCn1nccc1S[CH-]C(=O)NC1CCCCC1 | 223.0
C#COCn1nccc1SCC(=O)[N]C1CCCCC1: C#COCn1nccc1SCC(=O)[N-]C1CCCCC1 | 325.9
CC#C[CH]C(=O)NC(C)=O: CC#C[CH-]C(=O)NC(C)=O | 218.9
CC#CCC(=O)[N]C(C)=O: CC#CCC(=O)[N-]C(C)=O | 343.3
[CH2]C(=O)NC(=O)CC#CC: [CH2-]C(=O)NC(=O)CC#CC | 213.0
C[Si](C)(C)C(O)C[S]: C[Si](C)(C)C(O)C[S-] | 241.1